Bond lengths and angles of COC(=O)/C=C/C=C\Cc1ccccc1, computed (isolated molecules, atoms numbered as in the SMILES, hydrogens last)

bond,length (Å)
C1-O2,1.430
O2-C3,1.345
C3=O4,1.208
C3-C5,1.473
C5=C6,1.342
C6-C7,1.448
C7=C8,1.344
C8-C9,1.499
C9-C10,1.511
C10:C11,1.396
C11:C12,1.389
C12:C13,1.392
C13:C14,1.389
C14:C15,1.392
C15:C10,1.392

angle,value (degrees)
C1-O2-C3,114.3
O2-C3-O4,123.3
O2-C3-C5,110.9
O4-C3-C5,125.8
C3-C5-C6,120.3
C5-C6-C7,123.2
C6-C7-C8,125.6
C7-C8-C9,126.9
C8-C9-C10,111.1
C9-C10-C11,120.0
C9-C10-C15,121.1
C11-C10-C15,118.8
C10-C11-C12,120.6
C11-C12-C13,120.1